## Proton affinities (computed, isolated molecules, 298.15 K, machine-learned potential, ±0.5 kcal/mol)

### CSC(=O)Cc1cccs1

{"ion_formed": "CSC(=[OH+])Cc1cccs1", "atom": "O", "proton_affinity_kcal_per_mol": 206.0}
{"ion_formed": "C[SH+]C(=O)Cc1cccs1", "atom": "S", "proton_affinity_kcal_per_mol": 194.3}

### CSC(=O)Cc1ccncc1

{"ion_formed": "CSC(=O)Cc1cc[nH+]cc1", "atom": "N", "proton_affinity_kcal_per_mol": 227.0}
{"ion_formed": "CSC(=[OH+])Cc1ccncc1", "atom": "O", "proton_affinity_kcal_per_mol": 200.8}
{"ion_formed": "C[SH+]C(=O)Cc1ccncc1", "atom": "S", "proton_affinity_kcal_per_mol": 188.9}

### CSCC(=O)SC

{"ion_formed": "CSCC(=[OH+])SC", "atom": "O", "proton_affinity_kcal_per_mol": 205.4}
{"ion_formed": "CSC(=O)C[SH+]C", "atom": "S", "proton_affinity_kcal_per_mol": 201.9}
{"ion_formed": "CSCC(=O)[SH+]C", "atom": "S", "proton_affinity_kcal_per_mol": 191.4}

### CSCC(=O)SCS(C)(=O)=O

{"ion_formed": "C[SH+]CC(=O)SCS(C)(=O)=O", "atom": "S", "proton_affinity_kcal_per_mol": 203.4}
{"ion_formed": "CSCC(=[OH+])SCS(C)(=O)=O", "atom": "O", "proton_affinity_kcal_per_mol": 202.3}
{"ion_formed": "CSCC(=O)SCS(C)(=O)=[OH+]", "atom": "O", "proton_affinity_kcal_per_mol": 200.7}
{"ion_formed": "CSCC(=O)[SH+]CS(C)(=O)=O", "atom": "S", "proton_affinity_kcal_per_mol": 190.4}

### CSCC(=O)SCc1ccc(Cl)cc1

{"ion_formed": "CSCC(=[OH+])SCc1ccc(Cl)cc1", "atom": "O", "proton_affinity_kcal_per_mol": 205.5}
{"ion_formed": "C[SH+]CC(=O)SCc1ccc(Cl)cc1", "atom": "S", "proton_affinity_kcal_per_mol": 200.9}
{"ion_formed": "CSCC(=O)[SH+]Cc1ccc(Cl)cc1", "atom": "S", "proton_affinity_kcal_per_mol": 195.0}

### CSCSC(=O)CCC#N

{"ion_formed": "C[SH+]CSC(=O)CCC#N", "atom": "S", "proton_affinity_kcal_per_mol": 201.9}
{"ion_formed": "CSCSC(=[OH+])CCC#N", "atom": "O", "proton_affinity_kcal_per_mol": 199.0}
{"ion_formed": "CSCSC(=O)CCC#[NH+]", "atom": "N", "proton_affinity_kcal_per_mol": 193.7}
{"ion_formed": "CSC[SH+]C(=O)CCC#N", "atom": "S", "proton_affinity_kcal_per_mol": 186.9}

### CSCSC(=O)CCl

{"ion_formed": "C[SH+]CSC(=O)CCl", "atom": "S", "proton_affinity_kcal_per_mol": 200.8}
{"ion_formed": "CSCSC(=[OH+])CCl", "atom": "O", "proton_affinity_kcal_per_mol": 197.3}
{"ion_formed": "CSC[SH+]C(=O)CCl", "atom": "S", "proton_affinity_kcal_per_mol": 185.4}

### CSCSC(=O)Cc1ccncc1

{"ion_formed": "CSCSC(=O)Cc1cc[nH+]cc1", "atom": "N", "proton_affinity_kcal_per_mol": 225.0}
{"ion_formed": "C[SH+]CSC(=O)Cc1ccncc1", "atom": "S", "proton_affinity_kcal_per_mol": 199.9}
{"ion_formed": "CSCSC(=[OH+])Cc1ccncc1", "atom": "O", "proton_affinity_kcal_per_mol": 197.9}
{"ion_formed": "CSC[SH+]C(=O)Cc1ccncc1", "atom": "S", "proton_affinity_kcal_per_mol": 188.7}